Conformers of CC(=O)[C@](O)(C#N)CC=O, computed (gas phase, atoms numbered as in the SMILES, hydrogens last, machine-learned potential, ±0.004 eV)

{"conformer": "1", "shape": "C1-C2-C4-O5 -173°; C2-C4-O5-H14 -10°; C2-C4-C8-C9 -53°; C4-C8-C9-O10 25°; hydrogen bond O5-H···O3 1.94 Å", "relative_energy_ev": 0.000}
{"conformer": "2", "shape": "C1-C2-C4-O5 42°; C2-C4-O5-H14 178°; C2-C4-C8-C9 -175°; C4-C8-C9-O10 11°; hydrogen bond O5-H···O10 2.00 Å", "relative_energy_ev": 0.014}
{"conformer": "3", "shape": "C1-C2-C4-O5 -179°; C2-C4-O5-H14 -5°; C2-C4-C8-C9 -173°; C4-C8-C9-O10 148°; hydrogen bond O5-H···O3 1.95 Å", "relative_energy_ev": 0.071}
{"conformer": "4", "shape": "C1-C2-C4-O5 118°; C2-C4-O5-H14 42°; C2-C4-C8-C9 60°; C4-C8-C9-O10 -10°; hydrogen bond O5-H···O3 2.27 Å", "relative_energy_ev": 0.108}